Computed enthalpies of isomers (isolated molecules, 298.15 K, from a machine-learned potential, ±1 kJ/mol)

**C8H15NO4**

{"isomer": "COCC/C(=N\\CCC(=O)O)OC", "enthalpy_above_the_lowest_of_these_kj_per_mol": 0}
{"isomer": "COCC/C(=N/CCC(=O)O)OC", "enthalpy_above_the_lowest_of_these_kj_per_mol": 10}

**C10H10O3S**

{"isomer": "COC(=O)/C=C\\C(=O)Cc1cccs1", "enthalpy_above_the_lowest_of_these_kj_per_mol": 12}
{"isomer": "COC(=O)/C=C/C(=O)Cc1cccs1", "enthalpy_above_the_lowest_of_these_kj_per_mol": 0}